# Tautomers (calculated, isolated molecules, 298.15 K, ±0.4 kcal/mol)

| tautomer A | tautomer B | ΔH (A to B) (kcal/mol) | ΔG (A to B) (kcal/mol) | B at equilibrium (%) |
| --- | --- | --- | --- | --- |
| O=C(O)C1C=N1 | OC(O)=C1C=N1 | 42.6 | 41.7 | <1 |
| O=C(O)C1C=N1 | O=C(O)C1=CN1 | 35.7 | 35.1 | <1 |
| CC1CC(=O)N(C=O)C1 | CC1C=C(O)N(C=O)C1 | 23.7 | 23.0 | <1 |
| O=C(F)C[SiH3] | OC(F)=C[SiH3] | 20.9 | 21.5 | <1 |
| Nc1cncc(O)c1 | N=C1C=NC=C(O)C1 | 26.3 | 25.8 | <1 |
| Nc1cncc(O)c1 | N=C1C=C(O)C=NC1 | 23.9 | 23.4 | <1 |
| Nc1cncc(O)c1 | N=C1C=NCC(=O)C1 | 20.5 | 19.9 | <1 |
| Nc1cncc(O)c1 | NC1=CN=CC(=O)C1 | 18.6 | 17.8 | <1 |